Clusters of 6 molecules of hydrogen fluoride (machine-learned potential, ±0.5 kJ/mol), calculated

hydrogen bonds,shape,relative energy (kJ/mol)
6,flat,0
6,flat,23
6,flattened,24
5,compact,24
6,compact,34
5,long,36
6,flat,39
6,flat,40
5,long,49
5,long,54
6,flat,56
5,flat,57

Lowest (Å):
atom,x,y,z
F,-2.245,-0.383,0.667
H,-1.939,0.505,0.542
F,2.429,0.391,-0.572
H,2.128,-0.504,-0.496
F,-1.380,1.927,0.337
H,-0.587,2.034,-0.169
F,-0.545,-2.181,0.931
H,-1.206,-1.508,0.847
F,1.557,-1.930,-0.376
H,0.759,-2.052,0.120
F,0.706,2.133,-1.003
H,1.383,1.487,-0.857